**Tautomers (calculated, isolated molecules, 298.15 K, ±0.7 kcal/mol)**

| tautomer A | tautomer B | ΔH (A to B) (kcal/mol) | ΔG (A to B) (kcal/mol) | B at equilibrium (%) |
| --- | --- | --- | --- | --- |
| CC(C)c1cccc(S(=O)(=O)NC=C(N)O)c1 | CC(C)c1cccc(S(=O)(=O)NCC(N)=O)c1 | -18.5 | -19.0 | >99 |
| CC(C)c1cccc(S(=O)(=O)NCC(=N)O)c1 | CC(C)c1cccc(S(=O)(=O)NCC(N)=O)c1 | -12.8 | -13.2 | >99 |
| CCCNS(=O)(=O)C1=CC=CC(=O)C1 | CCCNS(=O)(=O)c1cccc(O)c1 | -17.4 | -16.8 | >99 |
| C=C(O)Nc1cccc(S(=O)(=O)NCC)c1 | CCNS(=O)(=O)c1cccc(NC(C)=O)c1 | -24.0 | -24.5 | >99 |
| CCNS(=O)(=O)c1cccc(N=C(C)O)c1 | CCNS(=O)(=O)c1cccc(NC(C)=O)c1 | -9.3 | -9.8 | >99 |
| CCc1cccc(S(=O)(=O)NC=CO)c1 | CCc1cccc(S(=O)(=O)NCC=O)c1 | -6.3 | -6.3 | >99 |
| C=C(O)OCNS(=O)(=O)c1cccc(CC)c1 | CCc1cccc(S(=O)(=O)NCOC(C)=O)c1 | -27.7 | -28.2 | >99 |
| CN(C)CNS(=O)(=O)C1=CC=CC(=O)C1 | CN(C)CNS(=O)(=O)c1cccc(O)c1 | -17.0 | -16.5 | >99 |
| CN(C)CNS(=O)(=O)C1=CC=CC(=S)C1 | CN(C)CNS(=O)(=O)c1cccc(S)c1 | -22.7 | -23.1 | >99 |
| CN(C)c1cccc(S(=O)(=O)NC=C(O)O)c1 | CN(C)c1cccc(S(=O)(=O)NCC(=O)O)c1 | -19.2 | -19.6 | >99 |